Conformers, calculated (isolated molecules, atoms numbered as in the SMILES, hydrogens last, ±0.4 kJ/mol)

C=C[C@@H](CC)N/C=C/C

conformer,shape,ΔE (kJ/mol)
1,C1-C2-C3-C4 117°; C2-C3-C4-C5 -73°; C2-C3-N6-C7 156°; C3-N6-C7-C8 12°,0.00
2,C1-C2-C3-C4 116°; C2-C3-C4-C5 -62°; C2-C3-N6-C7 65°; C3-N6-C7-C8 16°,0.94
3,C1-C2-C3-C4 116°; C2-C3-C4-C5 -172°; C2-C3-N6-C7 67°; C3-N6-C7-C8 16°,1.45
4,C1-C2-C3-C4 122°; C2-C3-C4-C5 -63°; C2-C3-N6-C7 62°; C3-N6-C7-C8 -144°,2.05
5,C1-C2-C3-C4 121°; C2-C3-C4-C5 -173°; C2-C3-N6-C7 64°; C3-N6-C7-C8 -144°,2.60

C=C[C@@H](CC)N/C=C/C(=O)OC

conformer,shape,ΔE (kJ/mol)
1,C1-C2-C3-C4 -120°; C2-C3-C4-C5 -169°; C2-C3-N6-C7 79°; C3-N6-C7-C8 -2°; C7-C8-C9-O10 0°,0.00
2,C1-C2-C3-C4 117°; C2-C3-C4-C5 -173°; C2-C3-N6-C7 74°; C3-N6-C7-C8 4°; C7-C8-C9-O10 0°,1.79
3,C1-C2-C3-C4 116°; C2-C3-C4-C5 -72°; C2-C3-N6-C7 158°; C3-N6-C7-C8 7°; C7-C8-C9-O10 -1°,2.18
4,C1-C2-C3-C4 -5°; C2-C3-C4-C5 -176°; C2-C3-N6-C7 130°; C3-N6-C7-C8 6°; C7-C8-C9-O10 0°,4.97
5,C1-C2-C3-C4 -139°; C2-C3-C4-C5 63°; C2-C3-N6-C7 161°; C3-N6-C7-C8 -9°; C7-C8-C9-O10 178°,6.57

C=C[C@@H](CC)N/C=C\C(=O)OC

conformer,shape,ΔE (kJ/mol)
1,C1-C2-C3-C4 -123°; C2-C3-C4-C5 -172°; C2-C3-N6-C7 92°; C3-N6-C7-C8 -168°; C7-C8-C9-O10 0°; hydrogen bond N6-H···O10 1.96 Å,0.00
2,C1-C2-C3-C4 120°; C2-C3-C4-C5 -64°; C2-C3-N6-C7 61°; C3-N6-C7-C8 176°; C7-C8-C9-O10 1°; hydrogen bond N6-H···O10 1.96 Å,2.87
3,C1-C2-C3-C4 118°; C2-C3-C4-C5 -175°; C2-C3-N6-C7 75°; C3-N6-C7-C8 -172°; C7-C8-C9-O10 -1°; hydrogen bond N6-H···O10 1.96 Å,3.30
4,C1-C2-C3-C4 114°; C2-C3-C4-C5 59°; C2-C3-N6-C7 57°; C3-N6-C7-C8 173°; C7-C8-C9-O10 0°; hydrogen bond N6-H···O10 1.95 Å,6.08
5,C1-C2-C3-C4 114°; C2-C3-C4-C5 62°; C2-C3-N6-C7 72°; C3-N6-C7-C8 -169°; C7-C8-C9-O10 0°; hydrogen bond N6-H···O10 1.95 Å,6.63

C=C[C@@H](CC)N/C=C/C(C)(C)C

conformer,shape,ΔE (kJ/mol)
1,C1-C2-C3-C4 117°; C2-C3-C4-C5 -73°; C2-C3-N6-C7 156°; C3-N6-C7-C8 12°; C7-C8-C9-C10 3°,0.00
2,C1-C2-C3-C4 117°; C2-C3-C4-C5 -65°; C2-C3-N6-C7 68°; C3-N6-C7-C8 142°; C7-C8-C9-C10 123°,0.21
3,C1-C2-C3-C4 117°; C2-C3-C4-C5 -62°; C2-C3-N6-C7 65°; C3-N6-C7-C8 17°; C7-C8-C9-C10 123°,0.84
4,C1-C2-C3-C4 122°; C2-C3-C4-C5 -173°; C2-C3-N6-C7 64°; C3-N6-C7-C8 -145°; C7-C8-C9-C10 117°,2.36
5,C1-C2-C3-C4 110°; C2-C3-C4-C5 -72°; C2-C3-N6-C7 169°; C3-N6-C7-C8 -15°; C7-C8-C9-C10 119°,4.08

C=C[C@@H](CC)N/C=C\C(C)(C)C

conformer,shape,ΔE (kJ/mol)
1,C1-C2-C3-C4 122°; C2-C3-C4-C5 -174°; C2-C3-N6-C7 66°; C3-N6-C7-C8 -153°; C7-C8-C9-C10 -178°,0.00
2,C1-C2-C3-C4 -119°; C2-C3-C4-C5 -58°; C2-C3-N6-C7 70°; C3-N6-C7-C8 -160°; C7-C8-C9-C10 -178°,0.20
3,C1-C2-C3-C4 115°; C2-C3-C4-C5 -175°; C2-C3-N6-C7 68°; C3-N6-C7-C8 155°; C7-C8-C9-C10 -14°,1.70
4,C1-C2-C3-C4 -130°; C2-C3-C4-C5 -172°; C2-C3-N6-C7 114°; C3-N6-C7-C8 177°; C7-C8-C9-C10 -180°,2.67

C=C[C@@H](CC)N/C=C/CC#N

conformer,shape,ΔE (kJ/mol)
1,C1-C2-C3-C4 116°; C2-C3-C4-C5 -62°; C2-C3-N6-C7 65°; C3-N6-C7-C8 15°; C7-C8-C9-C10 121°,0.00
2,C1-C2-C3-C4 115°; C2-C3-C4-C5 -62°; C2-C3-N6-C7 66°; C3-N6-C7-C8 12°; C7-C8-C9-C10 -116°,0.20
3,C1-C2-C3-C4 118°; C2-C3-C4-C5 -73°; C2-C3-N6-C7 156°; C3-N6-C7-C8 13°; C7-C8-C9-C10 121°,0.54
4,C1-C2-C3-C4 116°; C2-C3-C4-C5 -172°; C2-C3-N6-C7 67°; C3-N6-C7-C8 15°; C7-C8-C9-C10 121°,0.75
5,C1-C2-C3-C4 112°; C2-C3-C4-C5 -70°; C2-C3-N6-C7 167°; C3-N6-C7-C8 -13°; C7-C8-C9-C10 -120°,3.38